Conformers (computed, isolated molecules, atoms numbered as in the SMILES, hydrogens last, from a machine-learned potential, ±0.4 kJ/mol)

CC(=O)Nc1ccc2cccc(Cl)c2c1

| conformer | shape | ΔE (kJ/mol) |
| --- | --- | --- |
| 1 | C1-C2-N4-C5 -179°; C2-N4-C5-C6 -1° | 0.0 |
| 2 | C1-C2-N4-C5 178°; C2-N4-C5-C6 -179° | 1.4 |
| 3 | C1-C2-N4-C5 0°; C2-N4-C5-C6 -141° | 9.6 |
| 4 | C1-C2-N4-C5 1°; C2-N4-C5-C6 0° | 17.5 |

CC(=O)Nc1cccc2ccc(Br)cc12

| conformer | shape | ΔE (kJ/mol) |
| --- | --- | --- |
| 1 | C1-C2-N4-C5 -178°; C2-N4-C5-C6 -3° | 0.0 |
| 2 | C1-C2-N4-C5 2°; C2-N4-C5-C6 -102° | 5.0 |
| 3 | C1-C2-N4-C5 1°; C2-N4-C5-C6 60° | 5.3 |
| 4 | C1-C2-N4-C5 171°; C2-N4-C5-C6 -115° | 5.4 |

CC(=O)Nc1cccc2ccc(C#N)cc12

| conformer | shape | ΔE (kJ/mol) |
| --- | --- | --- |
| 1 | C1-C2-N4-C5 -179°; C2-N4-C5-C6 -2° | 0.0 |
| 2 | C1-C2-N4-C5 -170°; C2-N4-C5-C6 115° | 4.5 |
| 3 | C1-C2-N4-C5 -4°; C2-N4-C5-C6 -54° | 7.4 |
| 4 | C1-C2-N4-C5 -8°; C2-N4-C5-C6 -100° | 7.5 |

CC(=O)Nc1cccc2ccc(C(C)=O)cc12

| conformer | shape | ΔE (kJ/mol) |
| --- | --- | --- |
| 1 | C1-C2-N4-C5 -178°; C2-N4-C5-C6 -2°; C11-C12-C13-C14 0° | 0.0 |
| 2 | C1-C2-N4-C5 -178°; C2-N4-C5-C6 -3°; C11-C12-C13-C14 -179° | 3.5 |
| 3 | C1-C2-N4-C5 170°; C2-N4-C5-C6 -118°; C11-C12-C13-C14 175° | 4.7 |
| 4 | C1-C2-N4-C5 10°; C2-N4-C5-C6 -107°; C11-C12-C13-C14 179° | 5.8 |
| 5 | C1-C2-N4-C5 0°; C2-N4-C5-C6 -63°; C11-C12-C13-C14 179° | 6.8 |

CC(=O)Nc1cccc2ccc(C(C)C)cc12

| conformer | shape | ΔE (kJ/mol) |
| --- | --- | --- |
| 1 | C1-C2-N4-C5 178°; C2-N4-C5-C6 2°; C11-C12-C13-C14 -62° | 0.0 |
| 2 | C1-C2-N4-C5 177°; C2-N4-C5-C6 4°; C11-C12-C13-C14 119° | 2.3 |
| 3 | C1-C2-N4-C5 -10°; C2-N4-C5-C6 104°; C11-C12-C13-C14 -66° | 2.7 |
| 4 | C1-C2-N4-C5 1°; C2-N4-C5-C6 -59°; C11-C12-C13-C14 -66° | 3.5 |
| 5 | C1-C2-N4-C5 10°; C2-N4-C5-C6 -107°; C11-C12-C13-C14 124° | 3.9 |

CC(=O)Nc1cccc2ccc(C(N)=O)cc12

| conformer | shape | ΔE (kJ/mol) |
| --- | --- | --- |
| 1 | C1-C2-N4-C5 177°; C2-N4-C5-C6 7°; C11-C12-C13-N14 -14°; C12-C13-N14-H27 -172° | 0.0 |
| 2 | C1-C2-N4-C5 169°; C2-N4-C5-C6 -121°; C11-C12-C13-N14 156°; C12-C13-N14-H27 -171° | 2.2 |
| 3 | C1-C2-N4-C5 -178°; C2-N4-C5-C6 -24°; C11-C12-C13-N14 157°; C12-C13-N14-H27 -171° | 4.6 |
| 4 | C1-C2-N4-C5 -3°; C2-N4-C5-C6 105°; C11-C12-C13-N14 165°; C12-C13-N14-H27 -17° | 7.3 |
| 5 | C1-C2-N4-C5 -10°; C2-N4-C5-C6 -108°; C11-C12-C13-N14 -21°; C12-C13-N14-H27 -21° | 11.0 |